Bond dissociation enthalpy by substituent, computed (gas phase, 298.15 K, ±0.6 kcal/mol)

substituent,molecule,product,bond dissociation enthalpy (kcal/mol)
4-cyanophenyl,N#Cc1ccc(C(N)(C#N)CB(O)O)cc1,N#Cc1ccc(C([NH])(C#N)CB(O)O)cc1 + [H],103.5
H,N#CC(N)CB(O)O,N#CC([NH])CB(O)O + [H],103.1
phenyl,N#CC(N)(CB(O)O)c1ccccc1,N#CC([NH])(CB(O)O)c1ccccc1 + [H],104.0
amino,N#CC(N)(N)CB(O)O,N#CC([NH])(N)CB(O)O + [H],102.6
aminomethyl,N#CC(N)(CN)CB(O)O,N#CC([NH])(CN)CB(O)O + [H],102.2
2-oxopropyl,CC(=O)CC(N)(C#N)CB(O)O,CC(=O)CC([NH])(C#N)CB(O)O + [H],103.5
formyl,N#CC(N)(C=O)CB(O)O,N#CC([NH])(C=O)CB(O)O + [H],106.5

substituent,molecule,product,bond dissociation enthalpy (kcal/mol)
tert-butyl,CC(C)(C)c1cccc(C(=O)OCCO)c1,CC(C)(C)c1cccc([C]=O)c1 + [O]CCO,100.4
formyl,O=Cc1cccc(C(=O)OCCO)c1,O=[C]c1cccc(C=O)c1 + [O]CCO,100.7
carbamoyl,NC(=O)c1cccc(C(=O)OCCO)c1,NC(=O)c1cccc([C]=O)c1 + [O]CCO,100.7
amino,Nc1cccc(C(=O)OCCO)c1,Nc1cccc([C]=O)c1 + [O]CCO,100.3
cyano,N#Cc1cccc(C(=O)OCCO)c1,N#Cc1cccc([C]=O)c1 + [O]CCO,101.0
acetamido,CC(=O)Nc1cccc(C(=O)OCCO)c1,CC(=O)Nc1cccc([C]=O)c1 + [O]CCO,100.4
trifluoromethyl,O=C(OCCO)c1cccc(C(F)(F)F)c1,O=[C]c1cccc(C(F)(F)F)c1 + [O]CCO,100.9
isopropyl,CC(C)c1cccc(C(=O)OCCO)c1,CC(C)c1cccc([C]=O)c1 + [O]CCO,100.4
methylthio,CSc1cccc(C(=O)OCCO)c1,CSc1cccc([C]=O)c1 + [O]CCO,100.1
vinyl,C=Cc1cccc(C(=O)OCCO)c1,C=Cc1cccc([C]=O)c1 + [O]CCO,100.5
nitro,O=C(OCCO)c1cccc([N+](=O)[O-])c1,O=[C]c1cccc([N+](=O)[O-])c1 + [O]CCO,101.1
acetoxy,CC(=O)Oc1cccc(C(=O)OCCO)c1,CC(=O)Oc1cccc([C]=O)c1 + [O]CCO,100.6

substituent,molecule,product,bond dissociation enthalpy (kcal/mol)
chloro,CC(=O)Oc1ccc2cccc(Cl)c2c1,CC(=O)Oc1ccc2c[c]cc(Cl)c2c1 + [H],113.2
acetamido,CC(=O)Nc1cccc2ccc(OC(C)=O)cc12,CC(=O)Nc1c[c]cc2ccc(OC(C)=O)cc12 + [H],112.8
bromo,CC(=O)Oc1ccc2cccc(Br)c2c1,CC(=O)Oc1ccc2c[c]cc(Br)c2c1 + [H],113.1
formyl,CC(=O)Oc1ccc2cccc(C=O)c2c1,CC(=O)Oc1ccc2c[c]cc(C=O)c2c1 + [H],113.4
methylsulfonyl,CC(=O)Oc1ccc2cccc(S(C)(=O)=O)c2c1,CC(=O)Oc1ccc2c[c]cc(S(C)(=O)=O)c2c1 + [H],113.5
fluoro,CC(=O)Oc1ccc2cccc(F)c2c1,CC(=O)Oc1ccc2c[c]cc(F)c2c1 + [H],113.3
trifluoromethyl,CC(=O)Oc1ccc2cccc(C(F)(F)F)c2c1,CC(=O)Oc1ccc2c[c]cc(C(F)(F)F)c2c1 + [H],113.7
ethynyl,C#Cc1cccc2ccc(OC(C)=O)cc12,C#Cc1c[c]cc2ccc(OC(C)=O)cc12 + [H],113.2
methoxycarbonyl,COC(=O)c1cccc2ccc(OC(C)=O)cc12,COC(=O)c1c[c]cc2ccc(OC(C)=O)cc12 + [H],113.3
H,CC(=O)Oc1ccc2ccccc2c1,CC(=O)Oc1ccc2c[c]ccc2c1 + [H],112.9
nitro,CC(=O)Oc1ccc2cccc([N+](=O)[O-])c2c1,CC(=O)Oc1ccc2c[c]cc([N+](=O)[O-])c2c1 + [H],113.9
tert-butyl,CC(=O)Oc1ccc2cccc(C(C)(C)C)c2c1,CC(=O)Oc1ccc2c[c]cc(C(C)(C)C)c2c1 + [H],112.6